Computed enthalpies of homolysis (gas phase, 298.15 K, machine-learned potential, ±0.02 eV)

**CSCNC(=O)C(CNC(C)=O)C(C)C**

bond  radicals formed                                      enthalpy of homolysis (eV)
C-S   C[S] + [CH2]NC(=O)C(CNC(C)=O)C(C)C                   2.890
C-S   methyl radical ([CH3]) + CC(=O)NCC(C(=O)NC[S])C(C)C  3.214
C-C   CSCNC(=O)[CH]C(C)C + [CH2]NC(C)=O                    3.433
C-C   CSCNC(=O)[CH]CNC(C)=O + isopropyl radical (C[CH]C)   3.601
C-C   C[CH]C(CNC(C)=O)C(=O)NCSC + methyl radical ([CH3])   3.786
C-C   CSCNC(=O)C(CN[C]=O)C(C)C + methyl radical ([CH3])    3.851
C-C   CSCN[C]=O + CC(=O)NC[CH]C(C)C                        3.872
C-N   [CH2]SC + CC(=O)NCC(C([NH])=O)C(C)C                  3.908
C-H   CS[CH]NC(=O)C(CNC(C)=O)C(C)C + hydrogen atom ([H])   3.956
C-H   CSCNC(=O)C([CH]NC(C)=O)C(C)C + hydrogen atom ([H])   4.006
C-H   CSCNC(=O)[C](CNC(C)=O)C(C)C + hydrogen atom ([H])    4.034
C-H   [CH2]SCNC(=O)C(CNC(C)=O)C(C)C + hydrogen atom ([H])  4.054
C-H   CSCNC(=O)C(CNC(C)=O)[C](C)C + hydrogen atom ([H])    4.153
C-N   [CH2]C(C(=O)NCSC)C(C)C + CC([NH])=O                  4.239
C-N   CSC[NH] + CC(=O)NCC([C]=O)C(C)C                      4.252
C-N   CSCNC(=O)C(C[NH])C(C)C + acetyl radical (C[C]=O)     4.262
C-H   [CH2]C(=O)NCC(C(=O)NCSC)C(C)C + hydrogen atom ([H])  4.267
C-H   [CH2]C(C)C(CNC(C)=O)C(=O)NCSC + hydrogen atom ([H])  4.401
N-H   CSC[N]C(=O)C(CNC(C)=O)C(C)C + hydrogen atom ([H])    4.645
N-H   CSCNC(=O)C(C[N]C(C)=O)C(C)C + hydrogen atom ([H])    4.726

**COCOC(=O)CC(=O)O**

bond  radicals formed                              enthalpy of homolysis (eV)
C-O   methyl radical ([CH3]) + [O]COC(=O)CC(=O)O   3.610
C-C   COCO[C]=O + [CH2]C(=O)O                      3.734
C-C   [CH2]C(=O)OCOC + O=[C]O                      3.776
C-O   methoxy radical (C[O]) + [CH2]OC(=O)CC(=O)O  3.893
C-O   [CH2]OC + [O]C(=O)CC(=O)O                    3.978
C-H   COCOC(=O)[CH]C(=O)O + hydrogen atom ([H])    4.038
C-O   COC[O] + O=[C]CC(=O)O                        4.227
C-H   CO[CH]OC(=O)CC(=O)O + hydrogen atom ([H])    4.292
C-H   [CH2]OCOC(=O)CC(=O)O + hydrogen atom ([H])   4.293
C-O   COCOC(=O)C[C]=O + hydroxyl radical ([OH])    4.736
O-H   COCOC(=O)CC([O])=O + hydrogen atom ([H])     4.795